# Calculated enthalpies of homolysis (gas phase, 298.15 K, some bonds left out, ±0.5 kcal/mol)

## NC(N)C(=O)OCc1ccccc1

| bond | radicals formed | enthalpy of homolysis (kcal/mol) |
| --- | --- | --- |
| C-H | NC(N)C(=O)OCc1[c]cccc1 + [H] | 113.4 |
| C-H | NC(N)C(=O)OCc1cc[c]cc1 + [H] | 112.8 |
| C-H | NC(N)C(=O)OCc1c[c]ccc1 + [H] | 112.7 |
| C-C | [CH2]OC(=O)C(N)N + [c]1ccccc1 | 102.6 |
| N-H | [NH]C(N)C(=O)OCc1ccccc1 + [H] | 101.9 |
| C-O | NC(N)[C]=O + [O]Cc1ccccc1 | 99.8 |
| C-H | NC(N)C(=O)O[CH]c1ccccc1 + [H] | 87.0 |
| C-C | N[CH]N + O=[C]OCc1ccccc1 | 85.5 |
| C-H | N[C](N)C(=O)OCc1ccccc1 + [H] | 75.6 |
| C-N | [NH2] + N[CH]C(=O)OCc1ccccc1 | 69.9 |

## C#CCC#CCNC(C)=O

| bond | radicals formed | enthalpy of homolysis (kcal/mol) |
| --- | --- | --- |
| C-H | [C]#CCC#CCNC(C)=O + [H] | 133.7 |
| C-C | [C]#CCC#C + [CH2]NC(C)=O | 116.8 |
| C-C | C#C[CH2] + [C]#CCNC(C)=O | 111.3 |
| C-C | [C]#C + [CH2]C#CCNC(C)=O | 111.0 |
| N-H | C#CCC#CC[N]C(C)=O + [H] | 108.5 |
| C-H | C#CCC#CCNC([CH2])=O + [H] | 98.6 |
| C-N | C#CCC#CC[NH] + C[C]=O | 96.5 |
| C-C | C#CCC#CCN[C]=O + [CH3] | 88.6 |
| C-N | C#CCC#C[CH2] + CC([NH])=O | 82.6 |
| C-H | C#CCC#C[CH]NC(C)=O + [H] | 82.4 |
| C-H | C#C[CH]C#CCNC(C)=O + [H] | 80.7 |

## C=CC1CC(C(C)(C)C)CO1

| bond | radicals formed | enthalpy of homolysis (kcal/mol) |
| --- | --- | --- |
| C-H | [CH]=CC1CC(C(C)(C)C)CO1 + [H] | 111.4 |
| C-H | C=[C]C1CC(C(C)(C)C)CO1 + [H] | 108.5 |
| C-H | [CH2]C(C)(C)C1COC(C=C)C1 + [H] | 101.7 |
| C-H | C=CC1[CH]C(C(C)(C)C)CO1 + [H] | 98.0 |
| C-C | [CH]=C + CC(C)(C)C1C[CH]OC1 | 96.0 |
| C-H | C=CC1C[C](C(C)(C)C)CO1 + [H] | 95.7 |
| C-H | C=CC1CC(C(C)(C)C)[CH]O1 + [H] | 92.8 |
| C-C | C=CC1CC([C](C)C)CO1 + [CH3] | 86.7 |
| C-C | C=CC1C[CH]CO1 + C[C](C)C | 83.4 |
| C-H | C=C[C]1CC(C(C)(C)C)CO1 + [H] | 77.9 |